## Computed reaction energies (gas phase, 298.15 K, ±0.03 eV)

| reaction | type | heat of reaction (eV) | ΔG (eV) |
| --- | --- | --- | --- |
| O=[N+]([O-])c1ccc(-c2ccc(CCl)[nH]2)cc1 + chlorine (ClCl) → O=[N+]([O-])c1ccc(-c2ccc(C(Cl)Cl)[nH]2)cc1 + hydrogen chloride (Cl) | chlorination of a saturated carbon | -1.119 | -1.087 |
| CCS(=O)(=O)C1(OC)Cc2nsc(C(=O)NC(F)F)c21 + methane (C) → CCS(=O)(=O)C1(OC)Cc2nsc(C)c21 + O=CNC(F)F | exchange of groups with methane | 0.346 | 0.163 |
| CCNC(=O)C(CN)CC(F)(F)F + chlorine (ClCl) → CCNC(=O)C(Cl)(CN)CC(F)(F)F + hydrogen chloride (Cl) | chlorination of a saturated carbon | -1.231 | -1.191 |
| COc1ncsc1C + chlorine (ClCl) → Cc1scnc1OCCl + hydrogen chloride (Cl) | chlorination of a saturated carbon | -1.330 | -1.287 |
| CSC=CO + 1,3-butadiene (C=CC=C) → CSC1CC=CCC1O | Diels-Alder reaction with 1,3-butadiene | -1.586 | -0.943 |
| NC(=O)c1nnc(C(N)S(N)(=O)=O)o1 + chlorine (ClCl) → NC(=O)c1nnc(C(N)(Cl)S(N)(=O)=O)o1 + hydrogen chloride (Cl) | chlorination of a saturated carbon | -1.162 | -1.099 |
| CC(=O)c1cscc1C#N + methanol (CO) → COC(C)(O)c1cscc1C#N | addition of methanol to the carbonyl group | -0.385 | 0.182 |
| C=CC1C(Cl)CNCC1S(N)(=O)=O + water (O) → C=CC1C(O)CNCC1S(N)(=O)=O + hydrogen chloride (Cl) | exchange of chlorine for hydroxyl | 0.213 | 0.235 |
| C#CCCOS(=O)(=O)OC + hydrogen ([H][H]) → C=CCCOS(=O)(=O)OC | hydrogenation of the C#C bond to C=C | -1.703 | -1.335 |
| CC(=O)OCC=Cc1cccc(OC(C)=O)c1 + nitric acid (O[N+](=O)[O-]) → CC(=O)OCC=Cc1cccc(OC(C)=O)c1[N+](=O)[O-] + water (O) | nitration of the aromatic ring with nitric acid | -1.049 | -0.961 |
| C=C(COC=CC)Cc1ccccc1 + chlorine (ClCl) → C=C(COC=CC)Cc1ccc(Cl)cc1 + hydrogen chloride (Cl) | chlorination of the aromatic ring | -1.283 | -1.257 |